Torsional profiles (calculated, isolated molecules, the rest relaxed at each angle, atoms numbered as in the SMILES, hydrogens last, from a machine-learned potential, ±0.4 kJ/mol)

CC(C)(C)[C@@H]1C(=O)OC[C@@H]1CF:

| C9-C10-C11-F12 angle (degrees) | relative energy (kJ/mol) |
| --- | --- |
| 0 | 28.4 |
| 15 | 23.6 |
| 30 | 13.4 |
| 45 | 4.1 |
| 60 | 0.0 |
| 75 | 2.6 |
| 90 | 10.3 |
| 105 | 18.5 |
| 120 | 22.4 |
| 135 | 18.8 |
| 150 | 10.9 |
| 165 | 6.5 |
| 180 | 8.4 |
| 195 | 15.9 |
| 210 | 26.6 |
| 225 | 36.6 |
| 240 | 41.1 |
| 255 | 37.2 |
| 270 | 25.6 |
| 285 | 13.6 |
| 300 | 7.7 |
| 315 | 9.4 |
| 330 | 17.0 |
| 345 | 25.2 |

CN(C)/C=C/C=N:

| C4-C5-C6-N7 angle (degrees) | relative energy (kJ/mol) |
| --- | --- |
| 0 | 14.0 |
| 15 | 12.6 |
| 30 | 12.3 |
| 45 | 14.9 |
| 60 | 20.8 |
| 75 | 28.0 |
| 90 | 33.1 |
| 105 | 32.7 |
| 120 | 25.4 |
| 135 | 15.6 |
| 150 | 7.3 |
| 165 | 1.8 |
| 180 | 0.0 |
| 195 | 1.8 |
| 210 | 7.3 |
| 225 | 15.6 |
| 240 | 25.4 |
| 255 | 32.7 |
| 270 | 33.1 |
| 285 | 28.0 |
| 300 | 20.8 |
| 315 | 14.9 |
| 330 | 12.3 |
| 345 | 12.6 |

O=C1NC[C@@H]1CF:

| C4-C5-C6-F7 angle (degrees) | relative energy (kJ/mol) |
| --- | --- |
| 0 | 14.3 |
| 15 | 16.3 |
| 30 | 13.0 |
| 45 | 6.8 |
| 60 | 1.7 |
| 75 | 0.0 |
| 90 | 2.1 |
| 105 | 7.2 |
| 120 | 12.9 |
| 135 | 16.0 |
| 150 | 15.1 |
| 165 | 12.2 |
| 180 | 10.1 |
| 195 | 10.8 |
| 210 | 14.7 |
| 225 | 20.8 |
| 240 | 25.8 |
| 255 | 25.6 |
| 270 | 19.3 |
| 285 | 10.5 |
| 300 | 3.2 |
| 315 | 0.3 |
| 330 | 2.6 |
| 345 | 8.5 |

FC(F)(F)c1ccc(C2=C[C@@H]2[SiH3])cc1:

| C7-C8-C9-C10 angle (degrees) | relative energy (kJ/mol) |
| --- | --- |
| 0 | 0.3 |
| 15 | 1.0 |
| 30 | 3.1 |
| 45 | 6.6 |
| 60 | 11.2 |
| 75 | 16.3 |
| 90 | 19.2 |
| 105 | 16.6 |
| 120 | 11.2 |
| 135 | 6.3 |
| 150 | 2.7 |
| 165 | 0.6 |
| 180 | 0.0 |
| 195 | 0.8 |
| 210 | 2.9 |
| 225 | 6.4 |
| 240 | 11.1 |
| 255 | 16.4 |
| 270 | 19.1 |
| 285 | 16.5 |
| 300 | 11.5 |
| 315 | 6.6 |
| 330 | 3.0 |
| 345 | 0.9 |

CC(=O)c1ccc([N+](=O)[O-])cc1:

| C6-C7-N8-O9 angle (degrees) | relative energy (kJ/mol) |
| --- | --- |
| 0 | 0.0 |
| 15 | 0.8 |
| 30 | 3.4 |
| 45 | 8.1 |
| 60 | 14.0 |
| 75 | 19.1 |
| 90 | 21.2 |
| 105 | 19.1 |
| 120 | 13.9 |
| 135 | 8.0 |
| 150 | 3.4 |
| 165 | 0.8 |
| 180 | 0.0 |
| 195 | 0.8 |
| 210 | 3.4 |
| 225 | 8.0 |
| 240 | 13.9 |
| 255 | 19.1 |
| 270 | 21.2 |
| 285 | 19.1 |
| 300 | 14.0 |
| 315 | 8.1 |
| 330 | 3.4 |
| 345 | 0.8 |